Computed isomers (gas phase, 298.15 K)

C14H20ClN3O6 (±0.3 kcal/mol):

{"isomer": "C=C[C@H]1C[C@H]2O[C@H]2[C@@H](OC[C@@H]2N[C@](C)([N+](=O)[O-])[C@H](Cl)[C@@H]2[N+](=O)[O-])C1", "enthalpy_above_the_lowest_of_these_kcal_per_mol": 7.4}
{"isomer": "C=C[C@H]1C[C@H](OC[C@@H]2N[C@@](C)([N+](=O)[O-])[C@@H](Cl)[C@@H]2[N+](=O)[O-])[C@H]2O[C@H]2C1", "enthalpy_above_the_lowest_of_these_kcal_per_mol": 1.3}
{"isomer": "C=C[C@H]1C[C@H](OC[C@H]2N[C@@](C)([N+](=O)[O-])[C@H](Cl)[C@@H]2[N+](=O)[O-])[C@H]2O[C@H]2C1", "enthalpy_above_the_lowest_of_these_kcal_per_mol": 0.0}

C6H4N2S (±0.4 kcal/mol):

{"isomer": "N#Cc1ccc(S)cn1", "enthalpy_above_the_lowest_of_these_kcal_per_mol": 2.6}
{"isomer": "N#Cc1ccncc1S", "enthalpy_above_the_lowest_of_these_kcal_per_mol": 2.1}
{"isomer": "N#Cc1cccc(S)n1", "enthalpy_above_the_lowest_of_these_kcal_per_mol": 0.0}

C13H15F (±0.2 kcal/mol):

{"isomer": "Fc1ccc([C@H]2C[C@H]2C2CCC2)cc1", "enthalpy_above_the_lowest_of_these_kcal_per_mol": 0.6}
{"isomer": "Fc1ccc([C@H]2C[C@@H]2C2CCC2)cc1", "enthalpy_above_the_lowest_of_these_kcal_per_mol": 0.0}

C11H18N2O2S2 (±0.3 kcal/mol):

{"isomer": "C#CN1[C@H]2NCCC[C@H]2[C@H](S(C)(=O)=O)[C@@H]1SC", "enthalpy_above_the_lowest_of_these_kcal_per_mol": 5.6}
{"isomer": "C#CN1[C@H]2NCCC[C@H]2[C@@H](S(C)(=O)=O)[C@H]1SC", "enthalpy_above_the_lowest_of_these_kcal_per_mol": 4.2}
{"isomer": "C#CN1[C@H]2NCCC[C@@H]2[C@H](S(C)(=O)=O)[C@H]1SC", "enthalpy_above_the_lowest_of_these_kcal_per_mol": 4.1}
{"isomer": "C#CN1[C@H]2NCCC[C@H]2[C@H](S(C)(=O)=O)[C@H]1SC", "enthalpy_above_the_lowest_of_these_kcal_per_mol": 0.0}

C4H4Cl2 (±0.3 kcal/mol):

{"isomer": "ClCC1=C[C@H]1Cl", "enthalpy_above_the_lowest_of_these_kcal_per_mol": 30.7}
{"isomer": "CC#CC(Cl)Cl", "enthalpy_above_the_lowest_of_these_kcal_per_mol": 19.3}
{"isomer": "C#CCC(Cl)Cl", "enthalpy_above_the_lowest_of_these_kcal_per_mol": 18.3}
{"isomer": "ClC1=C[C@H](Cl)C1", "enthalpy_above_the_lowest_of_these_kcal_per_mol": 8.6}
{"isomer": "C=C(Cl)/C=C/Cl", "enthalpy_above_the_lowest_of_these_kcal_per_mol": 0.3}
{"isomer": "Cl/C=C\\C=C/Cl", "enthalpy_above_the_lowest_of_these_kcal_per_mol": 0.0}

C9H13F (±0.2 kcal/mol):

{"isomer": "C#CC[C@H]1CC[C@H](CF)C1", "enthalpy_above_the_lowest_of_these_kcal_per_mol": 0.1}
{"isomer": "C#CC[C@H]1CC[C@@H](CF)C1", "enthalpy_above_the_lowest_of_these_kcal_per_mol": 0.0}

C7H7NO3 (±0.2 kcal/mol):

{"isomer": "N#CCC(=O)/C=C\\CC(=O)O", "enthalpy_above_the_lowest_of_these_kcal_per_mol": 0.6}
{"isomer": "N#CCC(=O)/C=C/CC(=O)O", "enthalpy_above_the_lowest_of_these_kcal_per_mol": 0.0}

C14H18FN (±0.3 kcal/mol):

{"isomer": "Fc1ccncc1/C=C\\C1CCCCCC1", "enthalpy_above_the_lowest_of_these_kcal_per_mol": 1.3}
{"isomer": "Fc1ccncc1/C=C/C1CCCCCC1", "enthalpy_above_the_lowest_of_these_kcal_per_mol": 0.0}